Enthalpies of isomers (calculated, isolated molecules, 298.15 K):

**C16H13FO (±0.3 kcal/mol)**

isomer: relative enthalpy (kcal/mol)
- Fc1ccc(/C=C/C=C\C=C/c2ccco2)cc1: 3.6
- Fc1ccc(/C=C/C=C/C=C\c2ccco2)cc1: 1.6
- Fc1ccc(/C=C/C=C\C=C\c2ccco2)cc1: 1.4
- Fc1ccc(/C=C/C=C/C=C/c2ccco2)cc1: 0.0

**C6H7NO2 (±0.19 kcal/mol)**

- NC(=O)/C=C\C=C/C=O: 4.4
- NC(=O)/C=C/C=C\C=O: 2.5
- NC(=O)/C=C\C=C\C=O: 1.1
- NC(=O)/C=C/C=C/C=O: 0.0

**C9H17F2NO2 (±0.6 kcal/mol)**

- C[C@@H]1C[C@H](C(F)F)[C@@H](CO)[C@H](NO)C1: 9.1
- CO[C@@H]1CCCC[C@](OC)(C(F)F)N1: 0.0

**C8H14ClNO2 (±0.2 kcal/mol)**

- OCC[C@@]1(O)C[C@@H]2NC[C@H](Cl)[C@H]21: 26.0
- OCC[C@@]1(O)C[C@H]2NC[C@@H](Cl)[C@@H]21: 24.4
- OCC[C@@]1(O)C[C@@H]2NC[C@H](Cl)[C@@H]21: 2.4
- OCC[C@@]1(O)C[C@@H]2NC[C@@H](Cl)[C@@H]21: 0.0

**C10H14FNOS (±0.6 kcal/mol)**

- C#CCN[C@@H]1C[C@@H](F)C[C@H](C(C)=O)S1: 9.3
- C#C[C@@H]1C[C@H](S)O[C@@H]2C[C@@](N)(F)C[C@H]12: 0.0

**C6H12S (±0.17 kcal/mol)**

- CC[C@@H]1CC[C@@H]1S: 1.1
- CC[C@@H]1CC[C@H]1S: 0.0

**C7H9F6NO (±0.2 kcal/mol)**

- ON[C@@H]1CC[C@H](C(F)(F)F)[C@@H]1C(F)(F)F: 6.5
- ON[C@@H]1CC[C@@H](C(F)(F)F)[C@H]1C(F)(F)F: 3.5
- ON[C@@H]1CC[C@@H](C(F)(F)F)[C@@H]1C(F)(F)F: 1.8
- ON[C@@H]1CC[C@H](C(F)(F)F)[C@H]1C(F)(F)F: 0.0

**C9H11FO3Si (±0.6 kcal/mol)**

- O=C(OC[SiH3])OCc1ccc(F)cc1: 40.4
- CC(=O)OCO[SiH2]c1ccc(F)cc1: 3.7
- O=C(O)CCO[SiH2]c1ccc(F)cc1: 0.0